Calculated bond dissociation enthalpy by substituent (gas phase, 298.15 K, from a machine-learned potential, ±0.5 kcal/mol):

substituent: molecule | product | bond dissociation enthalpy (kcal/mol)
acetoxy: C=CC1CCC=C1OC(C)=O | C=CC1[CH]CC=C1OC(C)=O + [H] | 97.8
2-thienyl: C=CC1CCC=C1c1cccs1 | C=CC1[CH]CC=C1c1cccs1 + [H] | 97.1
trimethylsilyl: C=CC1CCC=C1[Si](C)(C)C | C=CC1[CH]CC=C1[Si](C)(C)C + [H] | 97.3
4-(trifluoromethyl)phenyl: C=CC1CCC=C1c1ccc(C(F)(F)F)cc1 | C=CC1[CH]CC=C1c1ccc(C(F)(F)F)cc1 + [H] | 97.3
chloro: C=CC1CCC=C1Cl | C=CC1[CH]CC=C1Cl + [H] | 97.5
fluoromethyl: C=CC1CCC=C1CF | C=CC1[CH]CC=C1CF + [H] | 97.2
H: C=CC1C=CCC1 | C=CC1[CH]CC=C1 + [H] | 97.2

acetoxy: CC(=O)Oc1ccc2ccc(S(C)(=O)=O)nc2c1 | CC(=O)Oc1[c]c2nc(S(C)(=O)=O)ccc2cc1 + [H] | 115.9
formyl: CS(=O)(=O)c1ccc2ccc(C=O)cc2n1 | CS(=O)(=O)c1ccc2ccc(C=O)[c]c2n1 + [H] | 115.8
methoxy: COc1ccc2ccc(S(C)(=O)=O)nc2c1 | COc1[c]c2nc(S(C)(=O)=O)ccc2cc1 + [H] | 115.5
amino: CS(=O)(=O)c1ccc2ccc(N)cc2n1 | CS(=O)(=O)c1ccc2ccc(N)[c]c2n1 + [H] | 116.0
methyl: Cc1ccc2ccc(S(C)(=O)=O)nc2c1 | Cc1[c]c2nc(S(C)(=O)=O)ccc2cc1 + [H] | 115.1
methylsulfonyl: CS(=O)(=O)c1ccc2ccc(S(C)(=O)=O)nc2c1 | CS(=O)(=O)c1[c]c2nc(S(C)(=O)=O)ccc2cc1 + [H] | 116.7
methoxycarbonyl: COC(=O)c1ccc2ccc(S(C)(=O)=O)nc2c1 | COC(=O)c1[c]c2nc(S(C)(=O)=O)ccc2cc1 + [H] | 116.1
bromo: CS(=O)(=O)c1ccc2ccc(Br)cc2n1 | CS(=O)(=O)c1ccc2ccc(Br)[c]c2n1 + [H] | 116.4
carboxy: CS(=O)(=O)c1ccc2ccc(C(=O)O)cc2n1 | CS(=O)(=O)c1ccc2ccc(C(=O)O)[c]c2n1 + [H] | 116.2
dimethylamino: CN(C)c1ccc2ccc(S(C)(=O)=O)nc2c1 | CN(C)c1[c]c2nc(S(C)(=O)=O)ccc2cc1 + [H] | 114.3
vinyl: C=Cc1ccc2ccc(S(C)(=O)=O)nc2c1 | C=Cc1[c]c2nc(S(C)(=O)=O)ccc2cc1 + [H] | 115.4
mercapto: CS(=O)(=O)c1ccc2ccc(S)cc2n1 | CS(=O)(=O)c1ccc2ccc(S)[c]c2n1 + [H] | 115.2
carbamoyl: CS(=O)(=O)c1ccc2ccc(C(N)=O)cc2n1 | CS(=O)(=O)c1ccc2ccc(C(N)=O)[c]c2n1 + [H] | 113.3
chloro: CS(=O)(=O)c1ccc2ccc(Cl)cc2n1 | CS(=O)(=O)c1ccc2ccc(Cl)[c]c2n1 + [H] | 116.9
nitro: CS(=O)(=O)c1ccc2ccc([N+](=O)[O-])cc2n1 | CS(=O)(=O)c1ccc2ccc([N+](=O)[O-])[c]c2n1 + [H] | 118.0
fluoro: CS(=O)(=O)c1ccc2ccc(F)cc2n1 | CS(=O)(=O)c1ccc2ccc(F)[c]c2n1 + [H] | 117.9
acetamido: CC(=O)Nc1ccc2ccc(S(C)(=O)=O)nc2c1 | CC(=O)Nc1[c]c2nc(S(C)(=O)=O)ccc2cc1 + [H] | 115.7
hydroxy: CS(=O)(=O)c1ccc2ccc(O)cc2n1 | CS(=O)(=O)c1ccc2ccc(O)[c]c2n1 + [H] | 116.1
methylthio: CSc1ccc2ccc(S(C)(=O)=O)nc2c1 | CSc1[c]c2nc(S(C)(=O)=O)ccc2cc1 + [H] | 114.8
acetyl: CC(=O)c1ccc2ccc(S(C)(=O)=O)nc2c1 | CC(=O)c1[c]c2nc(S(C)(=O)=O)ccc2cc1 + [H] | 114.2
isopropyl: CC(C)c1ccc2ccc(S(C)(=O)=O)nc2c1 | CC(C)c1[c]c2nc(S(C)(=O)=O)ccc2cc1 + [H] | 114.6
ethyl: CCc1ccc2ccc(S(C)(=O)=O)nc2c1 | CCc1[c]c2nc(S(C)(=O)=O)ccc2cc1 + [H] | 115.0
H: CS(=O)(=O)c1ccc2ccccc2n1 | CS(=O)(=O)c1ccc2ccc[c]c2n1 + [H] | 115.1
trifluoromethyl: CS(=O)(=O)c1ccc2ccc(C(F)(F)F)cc2n1 | CS(=O)(=O)c1ccc2ccc(C(F)(F)F)[c]c2n1 + [H] | 116.7
aminomethyl: CS(=O)(=O)c1ccc2ccc(CN)cc2n1 | CS(=O)(=O)c1ccc2ccc(CN)[c]c2n1 + [H] | 115.1
ethynyl: C#Cc1ccc2ccc(S(C)(=O)=O)nc2c1 | C#Cc1[c]c2nc(S(C)(=O)=O)ccc2cc1 + [H] | 116.4
tert-butyl: CC(C)(C)c1ccc2ccc(S(C)(=O)=O)nc2c1 | CC(C)(C)c1[c]c2nc(S(C)(=O)=O)ccc2cc1 + [H] | 113.9
cyclopropyl: CS(=O)(=O)c1ccc2ccc(C3CC3)cc2n1 | CS(=O)(=O)c1ccc2ccc(C3CC3)[c]c2n1 + [H] | 114.7
cyano: CS(=O)(=O)c1ccc2ccc(C#N)cc2n1 | CS(=O)(=O)c1ccc2ccc(C#N)[c]c2n1 + [H] | 116.9
hydroxymethyl: CS(=O)(=O)c1ccc2ccc(CO)cc2n1 | CS(=O)(=O)c1ccc2ccc(CO)[c]c2n1 + [H] | 115.1

2-thienyl: CP(C)C(CO)Cc1cccs1 | CP(C)[CH]CO + [CH2]c1cccs1 | 69.3
trimethylsilyl: CP(C)C(CO)C[Si](C)(C)C | CP(C)[CH]CO + [CH2][Si](C)(C)C | 81.2
H: CC(CO)P(C)C | [CH3] + CP(C)[CH]CO | 84.4
difluoromethyl: CP(C)C(CO)CC(F)F | CP(C)[CH]CO + [CH2]C(F)F | 84.9
silyl: CP(C)C(CO)C[SiH3] | CP(C)[CH]CO + [CH2][SiH3] | 81.0
4-methylphenyl: Cc1ccc(CC(CO)P(C)C)cc1 | [CH2]c1ccc(C)cc1 + CP(C)[CH]CO | 72.7